Bond dissociation enthalpies of C=NCCC#N (computed, gas phase, 298.15 K, ±1.8 kJ/mol)

bond,radicals formed,bond dissociation enthalpy (kJ/mol)
C-C,[CH2]N=C + [CH2]C#N,298.7
C-N,C=[N] + [CH2]CC#N,312.8
C-H,C=N[CH]CC#N + [H],365.5
C-H,C=NC[CH]C#N + [H],394.3
C-H,[CH]=NCCC#N + [H],410.8
C-C,[CH2]CN=C + [C]#N,508.6